Tautomeric equilibria (computed, gas phase, 298.15 K, from a machine-learned potential, ±0.02 eV):

| tautomer A | tautomer B | ΔH (A to B) (eV) | ΔG (A to B) (eV) |
| --- | --- | --- | --- |
| C=C(O)OCC=CCOC(=C)O | CC(=O)OCC=CCOC(C)=O | -2.288 | -2.320 |
| C=C(O)OCC=CCOC(C)=O | CC(=O)OCC=CCOC(C)=O | -1.108 | -1.168 |